# Tautomers (calculated, gas phase, 298.15 K, ±0.3 kcal/mol)

| tautomer A | tautomer B | ΔH (A to B) (kcal/mol) | ΔG (A to B) (kcal/mol) |
| --- | --- | --- | --- |
| [O-][N+](O)=COCCl | O=[N+]([O-])COCCl | -14.9 | -14.7 |
| [O-][N+](O)=COCF | O=[N+]([O-])COCF | -15.1 | -14.8 |